# Calculated bond dissociation enthalpies (gas phase, 298.15 K, some bonds left out, ±0.5 kcal/mol)

## O=C(O)c1ccc(C2CC2)cc1CO

bond: radicals formed | bond dissociation enthalpy (kcal/mol)
- C-H: O=C(O)c1ccc(C2CC2)cc1[CH]O + [H] | 79.5
- C-O: [CH2]c1cc(C2CC2)ccc1C(=O)O + [OH] | 84.3
- C-H: O=C(O)c1ccc([C]2CC2)cc1CO + [H] | 97.1
- C-C: O=C(O)c1[c]cc(C2CC2)cc1 + [CH2]O | 101.0
- O-H: [O]Cc1cc(C2CC2)ccc1C(=O)O + [H] | 107.6
- C-H: O=C(O)c1ccc(C2[CH]C2)cc1CO + [H] | 108.5
- C-C: O=[C]O + OCc1[c]ccc(C2CC2)c1 | 108.7
- C-O: O=[C]c1ccc(C2CC2)cc1CO + [OH] | 109.4
- O-H: [O]C(=O)c1ccc(C2CC2)cc1CO + [H] | 110.2
- C-H: O=C(O)c1ccc(C2CC2)[c]c1CO + [H] | 112.4
- C-H: O=C(O)c1c[c]c(C2CC2)cc1CO + [H] | 112.8
- C-H: O=C(O)c1[c]cc(C2CC2)cc1CO + [H] | 113.3
- C-C: O=C(O)c1cc[c]cc1CO + [CH]1CC1 | 113.6

## C=CCCC(=N)[N+](=O)[O-]

- C-N: C=CCC[C]=N + O=[N+][O-] | 59.4
- C-C: [CH2]C=C + [CH2]C(=N)[N+](=O)[O-] | 66.3
- C-H: C=C[CH]CC(=N)[N+](=O)[O-] + [H] | 85.8
- C-H: C=CC[CH]C(=N)[N+](=O)[O-] + [H] | 89.4
- N-H: C=CCCC(=[N])[N+](=O)[O-] + [H] | 99.5
- C-C: [CH2]CC=C + N=[C][N+](=O)[O-] | 99.9
- C-C: [CH]=C + [CH2]CC(=N)[N+](=O)[O-] | 100.7
- C-H: C=[C]CCC(=N)[N+](=O)[O-] + [H] | 108.1
- C-H: [CH]=CCCC(=N)[N+](=O)[O-] + [H] | 110.7

## CN(C)N1CCC(Br)CC1

- N-N: C[N]C + BrC1CC[N]CC1 | 57.9
- C-N: [CH3] + C[N]N1CCC(Br)CC1 | 63.7
- C-Br: CN(C)N1CC[CH]CC1 + [Br] | 72.1
- C-H: CN(C)N1[CH]CC(Br)CC1 + [H] | 92.1
- C-H: [CH2]N(C)N1CCC(Br)CC1 + [H] | 92.7
- C-H: CN(C)N1C[CH]C(Br)CC1 + [H] | 96.9
- C-H: CN(C)N1CC[C](Br)CC1 + [H] | 97.6

## NCCOC(=O)CN

- C-H: N[CH]C(=O)OCCN + [H] | 81.0
- C-N: [CH2]C(=O)OCCN + [NH2] | 82.5
- C-C: [CH2]N + [CH2]OC(=O)CN | 83.0
- C-C: NCCO[C]=O + [CH2]N | 86.4
- C-N: [NH2] + [CH2]COC(=O)CN | 87.1
- C-H: N[CH]COC(=O)CN + [H] | 91.9
- C-H: NC[CH]OC(=O)CN + [H] | 99.4
- C-O: NCC[O] + NC[C]=O | 99.4
- N-H: [NH]CC(=O)OCCN + [H] | 100.6
- N-H: [NH]CCOC(=O)CN + [H] | 101.0

## CC(=Cc1ccc(C#N)cc1)c1ccc(F)cc1

- C-H: [CH2]C(=Cc1ccc(C#N)cc1)c1ccc(F)cc1 + [H] | 84.3
- C-C: [CH3] + N#Cc1ccc(C=[C]c2ccc(F)cc2)cc1 | 92.4
- C-H: CC(=[C]c1ccc(C#N)cc1)c1ccc(F)cc1 + [H] | 101.2
- C-C: C[C]=Cc1ccc(C#N)cc1 + Fc1cc[c]cc1 | 111.9
- C-H: CC(=Cc1[c]cc(C#N)cc1)c1ccc(F)cc1 + [H] | 112.0
- C-H: CC(=Cc1ccc(C#N)cc1)c1[c]cc(F)cc1 + [H] | 112.5
- C-H: CC(=Cc1c[c]c(C#N)cc1)c1ccc(F)cc1 + [H] | 114.3
- C-H: CC(=Cc1ccc(C#N)cc1)c1c[c]c(F)cc1 + [H] | 115.2
- C-C: [CH]=C(C)c1ccc(F)cc1 + N#Cc1cc[c]cc1 | 116.4
- C-F: CC(=Cc1ccc(C#N)cc1)c1cc[c]cc1 + [F] | 126.5
- C-C: CC(=Cc1cc[c]cc1)c1ccc(F)cc1 + [C]#N | 134.4

## COCCCCN(C)C

- C-N: C[N]CCCCOC + [CH3] | 77.9
- C-N: [CH2]CCCOC + C[N]C | 79.6
- C-C: [CH2]CCOC + [CH2]N(C)C | 81.4
- C-O: [CH3] + CN(C)CCCC[O] | 83.5
- C-O: C[O] + [CH2]CCCN(C)C | 86.4
- C-C: [CH2]OC + [CH2]CCN(C)C | 86.9
- C-C: [CH2]COC + [CH2]CN(C)C | 90.0
- C-H: COCCC[CH]N(C)C + [H] | 91.7
- C-H: [CH2]N(C)CCCCOC + [H] | 92.5
- C-H: CO[CH]CCCN(C)C + [H] | 95.3
- C-H: [CH2]OCCCCN(C)C + [H] | 95.9
- C-H: COCC[CH]CN(C)C + [H] | 98.9
- C-H: COC[CH]CCN(C)C + [H] | 100.2